**Heats of reaction (calculated, isolated molecules, 298.15 K, ±0.8 kcal/mol)**

reaction: type; reaction enthalpy (kcal/mol); Gibbs energy of reaction (kcal/mol)
- CC(C)(C)C1CC(Cl)([N+](=O)[O-])OC1=O + hydrogen chloride, Cl -> CC(C)(C)C1CC([N+](=O)[O-])OC1=O + chlorine, ClCl: reverse of the chlorination of a saturated carbon; 24.2; 23.4
- CC(C)(CCl)C1CC([N+](=O)[O-])OC1=O + hydrogen chloride, Cl -> CC(C)(C)C1CC([N+](=O)[O-])OC1=O + chlorine, ClCl: reverse of the chlorination of a saturated carbon; 28.5; 27.7
- CC(C)(C)C1CC(N)OC1=O + 2 water, O -> CC(C)(C)C1CC([N+](=O)[O-])OC1=O + 3 hydrogen, [H][H]: reverse of the reduction of the nitro group with hydrogen; 111.3; 107.9
- isobutane, CC(C)C + CC1CC([N+](=O)[O-])OC1=O -> CC(C)(C)C1CC([N+](=O)[O-])OC1=O + methane, C: reverse of the exchange of groups with methane; -4.4; -2.0